**Electron affinities of radicals, computed (isolated molecules, 298.15 K, ±0.02 eV)**

| radical | anion | electron affinity (eV) |
| --- | --- | --- |
| [CH2]C(=O)CN(C)C(=O)CCl | [CH2-]C(=O)CN(C)C(=O)CCl | 2.555 |
| CC(=O)[CH]N(C)C(=O)CCl | CC(=O)[CH-]N(C)C(=O)CCl | 2.340 |
| CC(=O)CN(C)C(=O)[CH]Cl | CC(=O)CN(C)C(=O)[CH-]Cl | 2.126 |